Geometry and vibrations of O=Cc1ccc2cccnc2c1, C10H7NO (computed, isolated molecules, Å, at the energy minimum)

19
O=Cc1ccc2cccnc2c1
H 2.044 2.326 0.434
C -0.495 1.381 0.760
C -1.869 -0.544 0.302
C 0.450 -0.570 -0.383
C -1.709 0.759 0.837
C -0.816 -1.194 -0.292
C 0.610 0.733 0.149
O -4.164 -0.737 0.893
C 2.897 0.633 -0.561
H 3.425 -1.226 -1.536
C 2.632 -0.664 -1.058
H -0.357 2.376 1.163
H -2.563 1.235 1.297
C 1.886 1.331 0.041
N 1.463 -1.258 -0.982
H -0.928 -2.188 -0.705
H 3.887 1.053 -0.664
C -3.181 -1.220 0.379
H -3.213 -2.226 -0.074

Vibrational wavenumbers, cm⁻¹: 76, 152, 179, 191, 286, 361, 393, 403, 483, 514, 529, 614, 637, 652, 773, 782, 786, 801, 856, 915, 918, 970, 971, 994, 1004, 1022, 1049, 1133, 1153, 1179, 1225, 1264, 1290, 1357, 1378, 1413, 1424, 1477, 1487, 1544, 1614, 1644, 1670, 1754, 2941, 3168, 3180, 3185, 3187, 3210, 3211
Zero-point energy: 379 kJ/mol
Entropy at 298.15 K (vibrations below 60 cm^-1 counted as 60): 387.1 J/(mol K)
Rotational constants (GHz): 2.845, 0.597, 0.493